Torsional energies, calculated (isolated molecules, the rest relaxed at each angle, atoms numbered as in the SMILES, hydrogens last, ±0.1 kcal/mol)

Cc1ccc(CN=C=O)cc1

C4-C5-C6-N7 angle (degrees): relative energy (kcal/mol)
-150: 0.5
-120: 0.1
-90: 0.0
-60: 0.1
-30: 0.5
0: 0.7
30: 0.5
60: 0.1
90: 0.0
120: 0.1
150: 0.5
180: 0.7

CC#Cc1ccc(CC)o1

C6-C7-C8-C9 angle (degrees): relative energy (kcal/mol)
-150: 0.8
-120: 0.0
-90: 0.5
-60: 1.3
-30: 0.6
0: 0.0
30: 0.6
60: 1.3
90: 0.5
120: 0.0
150: 0.8
180: 1.9

CCc1nccc(C=O)n1

C6-C7-C8-O9 angle (degrees): relative energy (kcal/mol)
-150: 4.8
-120: 6.8
-90: 7.3
-60: 4.5
-30: 1.2
0: 0.0
30: 1.2
60: 4.5
90: 7.3
120: 6.8
150: 4.8
180: 4.1

C[S@@](=O)Cc1cccs1

C1-S2-C4-C5 angle (degrees): relative energy (kcal/mol)
-150: 2.4
-120: 4.9
-90: 2.9
-60: 0.1
-30: 1.2
0: 3.5
30: 2.2
60: 0.0
90: 1.2
120: 3.4
150: 2.4
180: 0.7